Bond dissociation enthalpy by substituent, calculated (gas phase, 298.15 K, ±0.02 eV)

substituent,molecule,product,bond dissociation enthalpy (eV)
hydroxy,C=CC(O)OC(=O)CCC#N,C=CC(O)OC(=O)[CH]CC#N + [H],4.159
4-cyanophenyl,C=CC(OC(=O)CCC#N)c1ccc(C#N)cc1,C=CC(OC(=O)[CH]CC#N)c1ccc(C#N)cc1 + [H],4.161
cyclobutyl,C=CC(OC(=O)CCC#N)C1CCC1,C=CC(OC(=O)[CH]CC#N)C1CCC1 + [H],4.170
H,C=CCOC(=O)CCC#N,C=CCOC(=O)[CH]CC#N + [H],4.171
ethyl,C=CC(CC)OC(=O)CCC#N,C=CC(CC)OC(=O)[CH]CC#N + [H],4.171